## Proton affinities, computed (gas phase, 298.15 K, ±0.6 kcal/mol)

### NCC1CCN(F)CC1

ion formed	atom	proton affinity (kcal/mol)
NCC1CC[NH+](F)CC1	N	222.3
[NH3+]CC1CCN(F)CC1	N	218.4

### C#CNC(=O)NF

ion formed	atom	proton affinity (kcal/mol)
C#CNC(=[OH+])NF	O	196.4

### C=Cc1ccc2cc(N(C)C)oc2c1

ion formed	atom	proton affinity (kcal/mol)
C=Cc1ccc2cc([NH+](C)C)oc2c1	N	216.3

### NC(=O)C1CCC(=O)C(Cc2ccccc2)C1

ion formed	atom	proton affinity (kcal/mol)
NC(=[OH+])C1CCC(=O)C(Cc2ccccc2)C1	O	214.3
NC(=O)C1CCC(=[OH+])C(Cc2ccccc2)C1	O	213.3

### O=C(O)C1CCCC([N+](=O)[O-])C1

ion formed	atom	proton affinity (kcal/mol)
O=[N+]([O-])C1CCCC(C(O)=[OH+])C1	O	198.8

### Cc1ccc(C(O)(C#N)C[N+](=O)[O-])cc1

ion formed	atom	proton affinity (kcal/mol)
Cc1ccc(C(O)(C#[NH+])C[N+](=O)[O-])cc1	N	188.4

### COC=CCC(C)(C)C

ion formed	atom	proton affinity (kcal/mol)
C[OH+]C=CCC(C)(C)C	O	191.2

### N#CCC=NCCc1ccccc1

ion formed	atom	proton affinity (kcal/mol)
N#CCC=[NH+]CCc1ccccc1	N	220.8
[NH+]#CCC=NCCc1ccccc1	N	198.0